Vibrations of FC(F)[C@H](Br)CBr, C3H4Br2F2, computed (isolated molecules, harmonic):

Vibrational wavenumbers, cm⁻¹: 65, 102, 144, 160, 202, 235, 460, 539, 585, 659, 716, 886, 986, 1076, 1128, 1167, 1184, 1217, 1277, 1354, 1408, 1421, 1485, 3106, 3121, 3131, 3196
Zero-point energy: 185.5 kJ/mol
Entropy at 298.15 K (vibrations below 60 cm^-1 counted as 60): 390.3 J/(mol K)
Rotational constants (GHz): 1.806, 0.544, 0.456